Calculated proton affinities (gas phase, 298.15 K, ±2 kJ/mol)

COC1COC(C(C)=O)C1

ion formed             atom  proton affinity (kJ/mol)
COC1COC(C(C)=[OH+])C1  O     887
COC1C[OH+]C(C(C)=O)C1  O     863

COC1COC(C(F)(F)F)C1

ion formed               atom  proton affinity (kJ/mol)
C[OH+]C1COC(C(F)(F)F)C1  O     812
COC1C[OH+]C(C(F)(F)F)C1  O     788